# Calculated conformers (isolated molecules, atoms numbered as in the SMILES, hydrogens last, machine-learned potential, ±0.1 kcal/mol)

## CN(C)c1cc(C(C)(C)C)ccn1

conformer	shape	relative energy (kcal/mol)
1	C1-N2-C4-C5 -165°; C5-C6-C7-C8 0°	0.00
2	C1-N2-C4-C5 -16°; C5-C6-C7-C8 -61°	0.29

## CN(C)c1cc(C2CC2)ccn1

conformer	shape	relative energy (kcal/mol)
1	C1-N2-C4-C5 164°; C5-C6-C7-C8 -34°	0.00
2	C1-N2-C4-C5 -165°; C5-C6-C7-C8 107°	1.21
3	C1-N2-C4-C5 14°; C5-C6-C7-C8 -46°	1.29